## Calculated weakest bonds of unstable molecules (isolated molecules, 298.15 K, ±0.02 eV)

molecule: weakest bond; bond dissociation enthalpy (eV)
CC(CC=O)OO: O-O; 1.965
CCNC(=O)N[N+](=O)[O-]: N-N; 2.160
O=[N+]([O-])OCCCO: N-O; 1.798
O=C(O)C1CCN([N+](=O)[O-])C1: N-N; 1.971
CC(=O)CC(=O)OO: O-O; 1.997